**Computed conformers (gas phase, atoms numbered as in the SMILES, hydrogens last, ±0.4 kJ/mol)**

**C#CCC[C@H](Cl)B(O)O**

conformer: shape | ΔE (kJ/mol)
1: C2-C3-C4-C5 -60°; C3-C4-C5-Cl6 -63°; C4-C5-B7-O8 -54°; C5-B7-O8-H16 -179°; C5-B7-O9-H17 -1° | 0.0
2: C2-C3-C4-C5 -178°; C3-C4-C5-Cl6 -63°; C4-C5-B7-O8 -62°; C5-B7-O8-H16 -1°; C5-B7-O9-H17 1° | 16.7
3: C2-C3-C4-C5 -52°; C3-C4-C5-Cl6 -160°; C4-C5-B7-O8 -149°; C5-B7-O8-H16 3°; C5-B7-O9-H17 176° | 17.2
4: C2-C3-C4-C5 -62°; C3-C4-C5-Cl6 -64°; C4-C5-B7-O8 -151°; C5-B7-O8-H16 -177°; C5-B7-O9-H17 177° | 23.2

**F/C=C/C=C/[SiH3]**

1: C2-C3-C4-C5 -180° | 0.0
2: C2-C3-C4-C5 36° | 12.4

**F/C=C/C=C\[SiH3]**

1: C2-C3-C4-C5 178° | 0.0
2: C2-C3-C4-C5 -43° | 11.0

**C=CCCOC(=O)OCCOC**

1: C1-C2-C3-C4 118°; C2-C3-C4-O5 -65°; C3-C4-O5-C6 97°; C4-O5-C6-O7 5°; O5-C6-O8-C9 178° | 0.0
2: C1-C2-C3-C4 -115°; C2-C3-C4-O5 179°; C3-C4-O5-C6 82°; C4-O5-C6-O7 1°; O5-C6-O8-C9 -179° | 0.7
3: C1-C2-C3-C4 -122°; C2-C3-C4-O5 -61°; C3-C4-O5-C6 -83°; C4-O5-C6-O7 -1°; O5-C6-O8-C9 179° | 0.9
4: C1-C2-C3-C4 -118°; C2-C3-C4-O5 64°; C3-C4-O5-C6 -97°; C4-O5-C6-O7 -5°; O5-C6-O8-C9 179° | 0.9
5: C1-C2-C3-C4 -117°; C2-C3-C4-O5 -177°; C3-C4-O5-C6 -180°; C4-O5-C6-O7 0°; O5-C6-O8-C9 -180° | 1.0

**N#C[C@](N)(CCl)Cc1ccccc1**

1: C2-C3-N4-H14 59°; C2-C3-C5-Cl6 62°; C2-C3-C7-C8 -66°; C3-C7-C8-C9 87° | 0.0
2: C2-C3-N4-H14 69°; C2-C3-C5-Cl6 -58°; C2-C3-C7-C8 -64°; C3-C7-C8-C9 84° | 3.1
3: C2-C3-N4-H14 -175°; C2-C3-C5-Cl6 176°; C2-C3-C7-C8 64°; C3-C7-C8-C9 98° | 5.3
4: C2-C3-N4-H14 69°; C2-C3-C5-Cl6 178°; C2-C3-C7-C8 -69°; C3-C7-C8-C9 -95° | 6.6
5: C2-C3-N4-H14 -61°; C2-C3-C5-Cl6 -61°; C2-C3-C7-C8 -177°; C3-C7-C8-C9 -91° | 7.3

**CC(=O)O[C@H](C)O[N+](=O)[O-]**

1: C1-C2-O4-C5 -174°; C2-O4-C5-C6 -95°; O4-C5-O7-N8 -74°; C5-O7-N8-O9 174° | 0.0
2: C1-C2-O4-C5 -178°; C2-O4-C5-C6 -164°; O4-C5-O7-N8 -148°; C5-O7-N8-O9 -9° | 7.0
3: C1-C2-O4-C5 -180°; C2-O4-C5-C6 58°; O4-C5-O7-N8 -74°; C5-O7-N8-O9 174° | 14.6
4: C1-C2-O4-C5 -178°; C2-O4-C5-C6 -91°; O4-C5-O7-N8 -157°; C5-O7-N8-O9 -180° | 15.3
5: C1-C2-O4-C5 -177°; C2-O4-C5-C6 -89°; O4-C5-O7-N8 67°; C5-O7-N8-O9 -4° | 17.6